**Computed geometry (gas phase, Å, at the energy minimum)**

20
C6H10N2O2
H -0.527 -1.310 1.951
N 2.684 0.913 -1.460
H 0.366 0.007 2.700
H 1.869 -1.723 1.760
C 0.128 -0.463 1.744
H -2.508 1.286 -2.977
C -0.609 0.548 0.881
H -1.451 0.982 1.421
C 2.427 0.093 0.821
C 1.417 -0.981 1.101
H 1.173 -1.495 0.171
N 2.572 0.543 -0.385
H 3.027 0.581 1.571
O -1.625 0.899 -1.209
C -1.163 -0.053 -0.385
H -3.012 -0.258 -2.235
C -2.177 0.408 -2.435
H 0.037 1.382 0.605
O -1.208 -1.230 -0.642
H -1.420 -0.129 -3.000

Structure: COC(=O)CCCC=[N+]=[N-]

22
C6H13NO2
O 0.192 -2.006 -0.614
H -1.560 -2.935 -2.296
H -0.254 3.052 2.443
H 0.695 2.530 3.648
C 0.856 0.633 0.255
H 0.569 0.298 2.953
H -1.118 -2.587 -3.991
H -1.077 0.893 3.122
H 1.477 0.438 -1.812
H -0.172 0.974 -1.627
C -0.148 1.016 2.554
C -0.414 0.691 1.093
H -0.933 -0.267 1.037
H 1.371 1.591 0.318
N 0.434 2.352 2.688
O -0.362 -1.279 -2.662
H 1.524 -0.122 0.671
C 0.123 -1.111 -1.419
H 0.075 -3.298 -2.869
C -0.766 -2.616 -2.967
H -1.091 1.446 0.678
C 0.580 0.307 -1.203

Structure: COC(=O)CCCCN

28
C11H14O3
C 1.746 1.859 -0.016
C 2.080 3.141 0.420
C 0.959 -0.668 -0.924
H 2.400 1.032 0.212
H -0.559 4.858 -0.810
H -1.160 2.584 -1.591
H -1.497 -2.366 3.168
H 0.899 -2.748 -1.336
H -3.160 -2.972 2.927
H 2.994 3.281 0.981
H 1.529 5.213 0.487
C -0.256 2.757 -1.023
O -2.169 -2.589 1.216
C -1.097 -2.134 -0.827
H -1.723 -1.244 -0.862
O 0.052 -2.892 1.157
H 1.938 -0.546 -1.394
C 0.089 4.023 -0.584
C 0.252 -1.883 -1.481
C -2.135 -3.022 2.580
H -1.755 -4.038 2.645
C 1.261 4.225 0.144
H 1.101 -0.768 0.154
O 0.147 0.464 -1.207
H 0.109 -1.745 -2.553
C -0.973 -2.574 0.608
H -1.643 -2.919 -1.353
C 0.571 1.669 -0.738

Structure: COC(=O)CCCOc1ccccc1

19
C5H9NO4
C -1.293 0.285 1.608
H 0.368 -0.675 2.552
C 1.130 0.617 -3.001
H 0.121 0.969 -3.198
O -2.136 -1.791 2.215
N -2.010 -0.988 1.303
C 0.799 -0.587 0.451
O 1.139 -0.230 -1.845
O 0.424 1.527 -0.648
H 0.304 -1.513 0.156
H 1.784 1.471 -2.847
C 0.197 0.003 1.717
H 1.487 -0.001 -3.816
H 1.846 -0.843 0.617
C 0.751 0.368 -0.714
O -2.379 -1.168 0.151
H -1.696 0.638 2.552
H -1.518 0.969 0.799
H 0.682 0.950 1.947

Structure: COC(=O)CCC[N+](=O)[O-]

30
C12H13F3O2
F 3.654 1.988 -1.836
H 2.074 -1.691 0.780
H -0.080 1.073 -2.701
H -1.228 -2.888 -0.479
C -0.426 -2.573 0.192
H -1.996 3.148 0.223
C 2.268 0.013 -0.497
C -1.988 -1.034 1.507
C -0.268 -0.642 -1.419
H -0.351 2.462 0.352
O -1.951 1.223 0.818
C -1.336 2.518 0.809
F 1.903 3.128 -1.320
H 0.243 -3.426 0.315
C -1.280 0.298 1.521
H -2.647 -1.082 0.640
H -1.563 -3.093 1.932
H -0.234 -1.993 2.269
C 0.323 -1.429 -0.433
C 1.655 0.795 -1.470
H -1.257 -0.893 -1.781
H -1.240 2.898 1.822
O -0.261 0.530 2.121
C 2.326 2.034 -1.978
C 1.603 -1.093 0.012
C -1.029 -2.219 1.557
H -2.627 -1.038 2.392
H 3.253 0.270 -0.138
F 2.070 2.249 -3.274
C 0.388 0.468 -1.938

Structure: COC(=O)CCCc1ccc(C(F)(F)F)cc1

18
C5H10F2O
C 0.843 0.384 0.253
H -1.625 -3.248 0.037
F -1.179 3.461 0.601
H -1.244 0.883 0.461
F 0.976 3.279 0.282
H 1.752 0.837 -0.144
H 0.086 -3.485 -0.381
C -0.331 1.334 0.074
H 1.011 0.191 1.315
H 0.439 -0.780 -1.516
C -0.770 -2.810 -0.471
H -1.007 -2.686 -1.532
C -0.114 2.635 0.789
C 0.615 -0.938 -0.443
H 0.040 2.530 1.863
O -0.504 -1.569 0.138
H -0.488 1.561 -0.982
H 1.499 -1.579 -0.343

Structure: COCCCC(F)F